Deprotonation enthalpies of CC(=Cc1cccs1)S(C)(=O)=O, calculated (gas phase, 298.15 K, ±0.02 eV)

ion formed: atom; deprotonation enthalpy (eV)
[CH2-]S(=O)(=O)C(C)=Cc1cccs1: C; 15.716